Heats of reaction, calculated (isolated molecules, 298.15 K, ±0.03 eV):

reaction: ΔH (eV) | ΔG (eV) | log10 K
OC(Oc1ccccc1)c1ccccc1 ⇌ O=C(Oc1ccccc1)c1ccccc1 + [H][H] (hydrogen): 0.137 | -0.250 | 4.2
CCOP(=O)(O)OP(=O)(O)O + O (water) ⇌ CCO (ethanol) + O=P(O)(O)OP(=O)(O)O: 0.170 | 0.139 | -2.3
CCCNC(=O)C(N)C(C)=O + C#N (hydrogen cyanide) ⇌ CCCNC(=O)C(N)C(C)(O)C#N: -0.581 | -0.051 | 0.9
C#CC#CCC1CCC1 + ClCl (chlorine) ⇌ C#CC#CC(Cl)C1CCC1 + Cl (hydrogen chloride): -1.173 | -1.151 | 19.5